## Isomers (calculated, isolated molecules, 298.15 K, ±3 kJ/mol)

### C12H14O5

isomer,ΔH relative to the lowest isomer listed (kJ/mol)
CC(=O)OCC(=O)C[C@H](O)Oc1ccccc1,86.9
COC(=O)[C@H](O)C(=O)OCCc1ccccc1,70.2
Cc1ccc(COC(=O)OCCC(=O)O)cc1,0.0

### C10H14N2O

isomer,ΔH relative to the lowest isomer listed (kJ/mol)
CN(C)[C@H]1N[C@@H]1Oc1ccccc1,113.9
COc1ccc([C@H]2N[C@H]2CN)cc1,80.8
COC[C@H]1N[C@@H]1c1ccc(N)cc1,73.1
CC/C(Cc1ccc(N)cc1)=N\O,48.6
Nc1ccc([C@H]2N[C@@H]2CCO)cc1,23.9
COc1ccc(CC(=N)CN)cc1,5.6
C=C[C@H](CC#N)C[C@@H](C=C)C(N)=O,3.4
COCC(=N)Cc1ccc(N)cc1,0.0

### C10H18F2N2OS

isomer,ΔH relative to the lowest isomer listed (kJ/mol)
NN[C@H]1[C@H](C(F)F)CC[C@]1(O)SCC1CC1,186.6
NCN(O)[C@H]1C[C@@H]2CCCC[C@]2(C(F)F)S1,126.6
C[C@H]1CSCCCN(C(=O)N(C)C(F)F)C1,0.0